**Calculated bond lengths and angles of CS[C@@]1(N)CC[C@H]1N(CC(C)=O)c1nnn[nH]1 (isolated molecules, atoms numbered as in the SMILES, hydrogens last)**

bond: length (Å)
C1-S2: 1.805
S2-C3: 1.800
C3-N4: 1.455
C3-C5: 1.554
C5-C6: 1.544
C6-C7: 1.533
C7-N8: 1.444
N8-C9: 1.445
C9-C10: 1.529
C10-C11: 1.500
C10=O12: 1.207
N8-C13: 1.366
C13:N14: 1.319
N14:N15: 1.363
N15:N16: 1.284
N16:N17: 1.356
C7-C3: 1.559
N17:C13: 1.340

angle: value (degrees)
C1-S2-C3: 104.7
S2-C3-N4: 111.2
S2-C3-C5: 105.7
S2-C3-C7: 115.7
N4-C3-C5: 121.2
N4-C3-C7: 114.7
C5-C3-C7: 86.3
C3-C5-C6: 88.4
C5-C6-C7: 87.6
C6-C7-N8: 120.4
C6-C7-C3: 88.6
N8-C7-C3: 120.9
C7-N8-C9: 121.2
C7-N8-C13: 116.5